**Reaction enthalpies from bond strengths, calculated (gas phase, 298.15 K, bond dissociation enthalpies in kJ/mol, from a machine-learned potential, ±2 kJ/mol)**

CC(C)(C)Cc1ncn[nH]1 + ClCl → CC(C)(C)CCl + Clc1ncn[nH]1: ΔH -62.7 kJ/mol
  broken: C-C in CC(C)(C)Cc1ncn[nH]1 471.3, Cl-Cl in ClCl 242.0
  formed: C-Cl in CC(C)(C)CCl 360.1, C-Cl in Clc1ncn[nH]1 415.9